## Effects of one substituent, computed (gas phase, 298.15 K, from a machine-learned potential, ±0.4 kcal/mol)

### Bond dissociation enthalpy

substituent: molecule | product | bond dissociation enthalpy (kcal/mol)
- tert-butyl: CC(C)(C)c1ncccc1C=O | CC(C)(C)c1n[c]ccc1C=O + [H] | 106.5
- H: 3-formylpyridine, O=Cc1cccnc1 | O=Cc1cc[c]nc1 + [H] | 107.6
- methoxycarbonyl: COC(=O)c1ncccc1C=O | COC(=O)c1n[c]ccc1C=O + [H] | 107.8
- carbamoyl: NC(=O)c1ncccc1C=O | NC(=O)c1n[c]ccc1C=O + [H] | 108.3
- hydroxymethyl: O=Cc1cccnc1CO | O=Cc1cc[c]nc1CO + [H] | 108.4
- fluoro: O=Cc1cccnc1F | O=Cc1cc[c]nc1F + [H] | 109.0
- methylsulfonyl: CS(=O)(=O)c1ncccc1C=O | CS(=O)(=O)c1n[c]ccc1C=O + [H] | 109.1
- trifluoromethoxy: O=Cc1cccnc1OC(F)(F)F | O=Cc1cc[c]nc1OC(F)(F)F + [H] | 109.1

substituent: molecule, product, bond dissociation enthalpy (kcal/mol)
- dimethylamino: COCCO[SiH2]N(C)C, [CH2]COC + CN(C)[SiH2][O], 94.0
- methylsulfonyl: COCCO[SiH2]S(C)(=O)=O, [CH2]COC + CS(=O)(=O)[SiH2][O], 95.0
- isopropyl: COCCO[SiH2]C(C)C, [CH2]COC + CC(C)[SiH2][O], 97.3
- H: COCCO[SiH3], [CH2]COC + [O][SiH3], 97.8
- oxiranyl: COCCO[SiH2]C1CO1, [CH2]COC + [O][SiH2]C1CO1, 97.9
- allyl: C=CC[SiH2]OCCOC, C=CC[SiH2][O] + [CH2]COC, 98.0
- hydroxy: COCCO[SiH2]O, [CH2]COC + [O][SiH2]O, 99.7
- carboxy: COCCO[SiH2]C(=O)O, [CH2]COC + [O][SiH2]C(=O)O, 101.3

### Deprotonation enthalpy

substituent: molecule, product, deprotonation enthalpy (kcal/mol)
- bromo: OCCC(O)CBr, [O-]C(CBr)CCO, 349.7
- methylsulfonyl: CS(=O)(=O)CC(O)CCO, CS(=O)(=O)CC([O-])CCO, 351.8
- chloro: OCCC(O)CCl, [O-]C(CCl)CCO, 354.6
- acetoxy: CC(=O)OCC(O)CCO, CC(=O)OCC([O-])CCO, 354.8
- carbamoyl: NC(=O)CC(O)CCO, NC(=O)CC([O-])CCO, 355.3
- tert-butyl: CC(C)(C)CC(O)CCO, CC(C)(C)CC([O-])CCO, 355.3
- methyl: CCC(O)CCO, CCC([O-])CCO, 357.8
- aminomethyl: NCCC(O)CCO, NCCC([O-])CCO, 359.7